Computed proton affinities (isolated molecules, 298.15 K, from a machine-learned potential, ±0.6 kcal/mol)

**CS(=O)(=O)CC(=O)Nc1cccc(CN)c1**

ion formed: atom, proton affinity (kcal/mol)
- CS(=O)(=O)CC(=O)Nc1cccc(C[NH3+])c1: N, 224.0
- CS(=O)(=O)CC(=[OH+])Nc1cccc(CN)c1: O, 213.4

**CC(=O)NCN(C)C(=O)COC(C)=O**

- CC(=O)OCC(=O)N(C)CNC(C)=[OH+]: O, 226.2
- CC(=O)NCN(C)C(=[OH+])COC(C)=O: O, 225.5
- CC(=O)NCN(C)C(=O)COC(C)=[OH+]: O, 215.6